Relaxed molecules, calculated positions (Å). Atoms in the order of the SMILES, hydrogens last

# N#Cc1ccc([C@@H]2NC(=O)[C@@H]2CCl)cc1

Angles: N1–C2–C3 179°, C2–C3–C4 120°, C2–C3–C15 119°, C4–C3–C15 120°, C3–C4–C5 120°, C4–C5–C6 121°, C5–C6–C7 122°, C5–C6–C14 119°, C7–C6–C14 119°, C6–C7–N8 116°, C6–C7–C11 118°, N8–C7–C11 87°, C7–N8–C9 96°, N8–C9–O10 133°, N8–C9–C11 91°, O10–C9–C11 135°, C7–C11–C9 85°, C7–C11–C12 119°, C9–C11–C12 115°, C11–C12–Cl13 111°, C6–C14–C15 121°, C3–C15–C14 119°

atom x y z
N1 2.68 -3.46 3.22
C2 2.23 -2.64 2.53
C3 1.66 -1.63 1.69
C4 0.59 -0.87 2.14
C5 0.05 0.11 1.32
C6 0.57 0.34 0.05
C7 -0.02 1.37 -0.87
N8 -0.82 2.41 -0.23
C9 -1.99 2.13 -0.89
O10 -3.09 2.61 -0.86
C11 -1.32 0.98 -1.67
C12 -1.93 -0.38 -1.46
Cl13 -1.03 -1.63 -2.37
C14 1.65 -0.42 -0.39
C15 2.20 -1.41 0.42
H16 0.18 -1.04 3.13
H17 -0.78 0.71 1.67
H18 0.75 1.77 -1.53
H19 -0.57 3.18 0.37
H20 -1.24 1.20 -2.73
H21 -2.95 -0.39 -1.82
H22 -1.91 -0.68 -0.42
H23 2.06 -0.25 -1.37
H24 3.03 -2.00 0.08

# CC(=O)CCN(C=O)CC(C)C

Angles: C1–C2–O3 122°, C1–C2–C4 116°, O3–C2–C4 122°, C2–C4–C5 113°, C4–C5–N6 112°, C5–N6–C7 118°, C5–N6–C9 120°, C7–N6–C9 121°, N6–C7–O8 125°, N6–C9–C10 114°, C9–C10–C11 109°, C9–C10–C12 111°, C11–C10–C12 111°

atom x y z
C1 -3.09 -2.82 -0.26
C2 -2.34 -1.53 -0.10
O3 -2.18 -1.01 0.99
C4 -1.80 -0.91 -1.37
C5 -0.82 0.22 -1.12
N6 0.43 -0.26 -0.55
C7 1.27 -0.96 -1.34
O8 1.05 -1.25 -2.50
C9 0.82 0.16 0.79
C10 1.22 1.64 0.88
C11 1.53 1.98 2.33
C12 2.40 1.95 -0.03
H13 -3.84 -2.74 -1.05
H14 -2.39 -3.60 -0.56
H15 -3.57 -3.10 0.68
H16 -2.66 -0.54 -1.94
H17 -1.34 -1.68 -1.99
H18 -0.60 0.71 -2.07
H19 -1.25 0.94 -0.44
H20 2.20 -1.25 -0.82
H21 1.67 -0.45 1.10
H22 -0.01 -0.04 1.47
H23 0.36 2.24 0.56
H24 2.39 1.41 2.68
H25 1.77 3.04 2.44
H26 0.68 1.76 2.98
H27 2.67 3.00 0.05
H28 2.18 1.74 -1.07
H29 3.27 1.36 0.26

# CO[C@@H](O)[C@@H](O)CC#N

Angles: C1–O2–C3 113°, O2–C3–O4 112°, O2–C3–C5 106°, O4–C3–C5 111°, C3–C5–O6 109°, C3–C5–C7 113°, O6–C5–C7 110°, C5–C7–C8 111°, C7–C8–N9 178°

atom x y z
C1 -1.67 -1.67 0.53
O2 -0.59 -1.01 -0.11
C3 0.10 -0.14 0.74
O4 0.73 -0.81 1.79
C5 1.12 0.57 -0.14
O6 2.01 -0.39 -0.67
C7 0.47 1.36 -1.28
C8 -0.42 2.40 -0.77
N9 -1.12 3.21 -0.33
H10 -2.40 -0.95 0.89
H11 -1.32 -2.28 1.36
H12 -2.14 -2.31 -0.22
H13 -0.60 0.57 1.21
H14 1.51 -1.23 1.41
H15 1.71 1.24 0.48
H16 1.48 -1.06 -1.11
H17 -0.11 0.68 -1.91
H18 1.25 1.82 -1.88

# O=CCC#CF

Angles: O1–C2–C3 123°, C2–C3–C4 112°, C3–C4–C5 177°, C4–C5–F6 178°

atom x y z
O1 -0.17 2.42 -0.70
C2 0.32 1.35 -0.46
C3 -0.43 0.04 -0.62
C4 -0.11 -0.90 0.45
C5 0.18 -1.62 1.36
F6 0.46 -2.42 2.32
H7 1.36 1.26 -0.11
H8 -0.13 -0.38 -1.58
H9 -1.49 0.25 -0.67

# C1=CC(Oc2ccccc2)C=CN1

Angles: C2–C1–N13 122°, C1–C2–C3 122°, C2–C3–O4 106°, C2–C3–C11 111°, O4–C3–C11 111°, C3–O4–C5 118°, O4–C5–C6 126°, O4–C5–C10 115°, C6–C5–C10 120°, C5–C6–C7 120°, C6–C7–C8 121°, C7–C8–C9 119°, C8–C9–C10 121°, C5–C10–C9 120°, C3–C11–C12 122°, C11–C12–N13 122°, C1–N13–C12 119°

atom x y z
C1 -3.51 -0.02 0.32
C2 -2.44 -0.77 0.60
C3 -1.07 -0.19 0.71
O4 -0.37 -0.56 -0.52
C5 0.99 -0.56 -0.51
C6 1.79 -0.15 0.55
C7 3.18 -0.22 0.43
C8 3.77 -0.68 -0.73
C9 2.96 -1.08 -1.79
C10 1.59 -1.03 -1.69
C11 -1.14 1.29 0.86
C12 -2.26 1.98 0.57
N13 -3.43 1.35 0.23
H14 -4.50 -0.44 0.18
H15 -2.55 -1.84 0.67
H16 -0.52 -0.66 1.53
H17 1.36 0.22 1.47
H18 3.79 0.10 1.26
H19 4.85 -0.73 -0.81
H20 3.41 -1.45 -2.71
H21 0.95 -1.34 -2.50
H22 -0.25 1.85 1.13
H23 -2.30 3.06 0.61
H24 -4.27 1.89 0.13

# CC=C=CC[Si](C)(C)C

Angles: C1–C2–C3 124°, C2–C3–C4 179°, C3–C4–C5 125°, C4–C5–Si6 112°, C5–Si6–C7 109°, C5–Si6–C8 109°, C5–Si6–C9 109°, C7–Si6–C8 110°, C7–Si6–C9 110°, C8–Si6–C9 110°

atom x y z
C1 3.12 1.67 1.38
C2 1.96 1.35 2.28
C3 0.74 1.11 1.86
C4 -0.47 0.86 1.43
C5 -0.98 -0.51 1.05
Si6 -1.01 -0.75 -0.82
C7 0.74 -0.74 -1.46
C8 -1.83 -2.39 -1.20
C9 -1.98 0.64 -1.61
H10 3.93 0.96 1.53
H11 2.82 1.64 0.34
H12 3.51 2.66 1.60
H13 2.14 1.34 3.35
H14 -1.15 1.69 1.31
H15 -1.99 -0.65 1.44
H16 -0.34 -1.28 1.49
H17 1.32 -1.57 -1.05
H18 0.77 -0.82 -2.55
H19 1.25 0.18 -1.18
H20 -1.85 -2.57 -2.28
H21 -2.85 -2.41 -0.84
H22 -1.29 -3.22 -0.73
H23 -2.05 0.51 -2.69
H24 -3.00 0.68 -1.22
H25 -1.51 1.60 -1.42